## Calculated geometry (gas phase, Å, at the energy minimum)

### C/N=C(\CC#N)COC(C)=O, C7H10N2O2

Rotational constants (GHz): 1.809, 0.790, 0.650

21
C/N=C(\CC#N)COC(C)=O
C -0.27 -0.68 -0.94
H 0.03 2.30 2.30
C -1.36 -0.72 0.10
H -2.32 -0.69 -0.40
C -0.59 1.60 2.85
H -0.17 1.44 3.84
O -1.28 0.43 0.95
H -1.59 2.01 2.91
C 1.58 0.75 -0.13
C 0.41 -0.67 -3.20
H 1.24 -1.20 0.50
H 0.86 -1.65 -3.31
N 1.88 1.84 0.11
C -0.60 0.30 2.11
O -0.07 -0.72 2.45
C 1.16 -0.63 -0.42
H -0.07 -0.40 -4.14
H 1.19 0.06 -2.99
H -1.27 -1.62 0.71
N -0.62 -0.71 -2.16
H 1.85 -1.05 -1.15

### C/N=C(\CC#N)C[N+](=O)[O-], C5H7N3O2

Rotational constants (GHz): 1.684, 1.113, 0.781

17
C/N=C(\CC#N)C[N+](=O)[O-]
N 2.16 -0.55 -2.34
C -0.40 -1.51 -0.21
C -1.37 1.92 0.84
C 0.79 0.78 -0.56
N -1.36 0.48 0.62
H -1.48 2.46 -0.10
C -0.38 -0.03 -0.01
H 1.44 1.07 0.27
C 1.58 0.05 -1.54
H 0.42 1.70 -1.02
N 0.69 -2.19 0.57
H -1.34 -1.92 0.17
H -0.46 2.26 1.33
H -0.24 -1.82 -1.24
H -2.22 2.17 1.47
O 0.72 -3.40 0.52
O 1.46 -1.48 1.21

### C/N=C(/CC#N)Cc1cccs1, C9H10N2S

Rotational constants (GHz): 1.064, 0.689, 0.467

22
C/N=C(/CC#N)Cc1cccs1
H 3.51 0.28 -0.39
C -0.20 -2.16 1.55
H -0.84 -1.81 -0.39
C -2.66 1.74 -0.97
C 2.97 -0.07 -1.27
H 3.69 -0.46 -1.98
C -2.91 1.40 0.33
C -1.74 0.92 1.00
C 1.07 -0.88 -0.14
H 0.80 0.30 1.62
H 1.49 1.19 0.27
H -3.34 2.13 -1.70
C 0.75 0.44 0.53
H 2.46 0.79 -1.72
H -1.73 0.59 2.02
N -0.43 -2.23 2.68
S -1.01 1.49 -1.38
C 0.10 -2.01 0.13
H 0.53 -2.93 -0.26
N 2.03 -1.13 -0.92
H -3.88 1.48 0.79
C -0.64 0.92 0.20